**Calculated effects of one substituent (gas phase, 298.15 K, ±0.02 eV)**

**Bond dissociation enthalpy**

{"substituent": "benzyl", "molecule": "O=[N+]([O-])CNc1cccc(Cc2ccccc2)c1", "product": "O=[N+]([O-])CNc1c[c]cc(Cc2ccccc2)c1 + [H]", "bond_dissociation_enthalpy_ev": 4.885}
{"substituent": "ethyl", "molecule": "CCc1cccc(NC[N+](=O)[O-])c1", "product": "CCc1c[c]cc(NC[N+](=O)[O-])c1 + [H]", "bond_dissociation_enthalpy_ev": 4.886}
{"substituent": "methyl", "molecule": "Cc1cccc(NC[N+](=O)[O-])c1", "product": "Cc1c[c]cc(NC[N+](=O)[O-])c1 + [H]", "bond_dissociation_enthalpy_ev": 4.887}
{"substituent": "methylthio", "molecule": "CSc1cccc(NC[N+](=O)[O-])c1", "product": "CSc1c[c]cc(NC[N+](=O)[O-])c1 + [H]", "bond_dissociation_enthalpy_ev": 4.890}
{"substituent": "H", "molecule": "O=[N+]([O-])CNc1ccccc1", "product": "O=[N+]([O-])CNc1c[c]ccc1 + [H]", "bond_dissociation_enthalpy_ev": 4.891}
{"substituent": "phenyl", "molecule": "O=[N+]([O-])CNc1cccc(-c2ccccc2)c1", "product": "O=[N+]([O-])CNc1c[c]cc(-c2ccccc2)c1 + [H]", "bond_dissociation_enthalpy_ev": 4.892}
{"substituent": "mercapto", "molecule": "O=[N+]([O-])CNc1cccc(S)c1", "product": "O=[N+]([O-])CNc1c[c]cc(S)c1 + [H]", "bond_dissociation_enthalpy_ev": 4.894}
{"substituent": "bromo", "molecule": "O=[N+]([O-])CNc1cccc(Br)c1", "product": "O=[N+]([O-])CNc1c[c]cc(Br)c1 + [H]", "bond_dissociation_enthalpy_ev": 4.900}
{"substituent": "acetoxy", "molecule": "CC(=O)Oc1cccc(NC[N+](=O)[O-])c1", "product": "CC(=O)Oc1c[c]cc(NC[N+](=O)[O-])c1 + [H]", "bond_dissociation_enthalpy_ev": 4.908}
{"substituent": "formyl", "molecule": "O=Cc1cccc(NC[N+](=O)[O-])c1", "product": "O=Cc1c[c]cc(NC[N+](=O)[O-])c1 + [H]", "bond_dissociation_enthalpy_ev": 4.910}
{"substituent": "carboxy", "molecule": "O=C(O)c1cccc(NC[N+](=O)[O-])c1", "product": "O=C(O)c1c[c]cc(NC[N+](=O)[O-])c1 + [H]", "bond_dissociation_enthalpy_ev": 4.911}
{"substituent": "trifluoromethyl", "molecule": "O=[N+]([O-])CNc1cccc(C(F)(F)F)c1", "product": "O=[N+]([O-])CNc1c[c]cc(C(F)(F)F)c1 + [H]", "bond_dissociation_enthalpy_ev": 4.922}

**Deprotonation enthalpy**

{"substituent": "methylsulfonyl", "molecule": "CS(=O)(=O)CNC(=O)C(N)O", "product": "CS(=O)(=O)C[N-]C(=O)C(N)O", "deprotonation_enthalpy_ev": 14.578}
{"substituent": "nitro", "molecule": "NC(O)C(=O)NC[N+](=O)[O-]", "product": "NC(O)C(=O)[N-]C[N+](=O)[O-]", "deprotonation_enthalpy_ev": 14.635}
{"substituent": "bromo", "molecule": "NC(O)C(=O)NCBr", "product": "NC(O)C(=O)[N-]CBr", "deprotonation_enthalpy_ev": 14.798}
{"substituent": "difluoromethyl", "molecule": "NC(O)C(=O)NCC(F)F", "product": "NC(O)C(=O)[N-]CC(F)F", "deprotonation_enthalpy_ev": 14.914}
{"substituent": "hydroxymethyl", "molecule": "NC(O)C(=O)NCCO", "product": "NC(O)C(=O)[N-]CCO", "deprotonation_enthalpy_ev": 14.936}
{"substituent": "fluoro", "molecule": "NC(O)C(=O)NCF", "product": "NC(O)C(=O)[N-]CF", "deprotonation_enthalpy_ev": 14.987}
{"substituent": "hydroxy", "molecule": "NC(O)C(=O)NCO", "product": "NC(O)C(=O)[N-]CO", "deprotonation_enthalpy_ev": 15.012}
{"substituent": "ethynyl", "molecule": "C#CCNC(=O)C(N)O", "product": "C#CC[N-]C(=O)C(N)O", "deprotonation_enthalpy_ev": 15.043}
{"substituent": "phenyl", "molecule": "NC(O)C(=O)NCc1ccccc1", "product": "NC(O)C(=O)[N-]Cc1ccccc1", "deprotonation_enthalpy_ev": 15.121}
{"substituent": "methoxycarbonyl", "molecule": "COC(=O)CNC(=O)C(N)O", "product": "COC(=O)C[N-]C(=O)C(N)O", "deprotonation_enthalpy_ev": 15.138}
{"substituent": "vinyl", "molecule": "C=CCNC(=O)C(N)O", "product": "C=CC[N-]C(=O)C(N)O", "deprotonation_enthalpy_ev": 15.184}
{"substituent": "benzyl", "molecule": "NC(O)C(=O)NCCc1ccccc1", "product": "NC(O)C(=O)[N-]CCc1ccccc1", "deprotonation_enthalpy_ev": 15.193}

**Oxime formation with NO**

{"substituent": "cyanomethyl", "molecule": "N#CCCC(=O)C(O)OC(F)(F)F", "product": "N#CCCC(=NO)C(O)OC(F)(F)F + O", "reaction_enthalpy_ev": -0.507}
{"substituent": "methoxy", "molecule": "COCC(=O)C(O)OC(F)(F)F", "product": "COCC(=NO)C(O)OC(F)(F)F + O", "reaction_enthalpy_ev": -0.502}
{"substituent": "H", "molecule": "CC(=O)C(O)OC(F)(F)F", "product": "CC(=NO)C(O)OC(F)(F)F + O", "reaction_enthalpy_ev": -0.497}
{"substituent": "2-furyl", "molecule": "O=C(Cc1ccco1)C(O)OC(F)(F)F", "product": "ON=C(Cc1ccco1)C(O)OC(F)(F)F + O", "reaction_enthalpy_ev": -0.481}
{"substituent": "hydroxy", "molecule": "O=C(CO)C(O)OC(F)(F)F", "product": "OCC(=NO)C(O)OC(F)(F)F + O", "reaction_enthalpy_ev": -0.466}
{"substituent": "methyl", "molecule": "CCC(=O)C(O)OC(F)(F)F", "product": "CCC(=NO)C(O)OC(F)(F)F + O", "reaction_enthalpy_ev": -0.464}